Bond strengths, calculated (gas phase, 298.15 K, machine-learned potential, ±2 kJ/mol):

CON1CCOC(N(C)C)C1

bond: radicals formed; bond dissociation enthalpy (kJ/mol)
- C-O: methyl radical, [CH3] + CN(C)C1CN([O])CCO1; 228.8
- N-O: methoxy radical, C[O] + CN(C)C1C[N]CCO1; 229.7
- C-N: C[N]C1CN(OC)CCO1 + methyl radical, [CH3]; 338.5
- C-N: CON1C[CH]OCC1 + C[N]C; 341.1
- C-H: [CH2]N(C)C1CN(OC)CCO1 + hydrogen atom, [H]; 393.0
- C-H: CON1CCO[C](N(C)C)C1 + hydrogen atom, [H]; 394.4
- C-H: CON1[CH]C(N(C)C)OCC1 + hydrogen atom, [H]; 397.5
- C-H: CON1[CH]COC(N(C)C)C1 + hydrogen atom, [H]; 402.4
- C-H: [CH2]ON1CCOC(N(C)C)C1 + hydrogen atom, [H]; 404.4
- C-H: CON1C[CH]OC(N(C)C)C1 + hydrogen atom, [H]; 404.9

CSc1cnc(Br)nn1

- C-S: methyl radical, [CH3] + [S]c1cnc(Br)nn1; 315.7
- C-Br: CSc1cn[c]nn1 + bromine atom, [Br]; 327.1
- C-S: C[S] + Brc1nc[c]nn1; 364.0
- C-H: [CH2]Sc1cnc(Br)nn1 + hydrogen atom, [H]; 400.2
- C-H: CSc1[c]nc(Br)nn1 + hydrogen atom, [H]; 441.4

C=CC(c1ccncc1)S(C)=O

- C-S: C=C[CH]c1ccncc1 + C[S]=O; 136.0
- C-S: C=CC([S]=O)c1ccncc1 + methyl radical, [CH3]; 232.2
- C-H: C=C[C](c1ccncc1)S(C)=O + hydrogen atom, [H]; 340.8
- C-C: C=C[CH]S(C)=O + [c]1ccncc1; 367.1
- C-C: vinyl radical, [CH]=C + CS(=O)[CH]c1ccncc1; 382.5
- C-H: [CH2]S(=O)C(C=C)c1ccncc1 + hydrogen atom, [H]; 424.5
- C-H: C=[C]C(c1ccncc1)S(C)=O + hydrogen atom, [H]; 448.4
- C-H: C=CC(c1c[c]ncc1)S(C)=O + hydrogen atom, [H]; 449.6
- C-H: [CH]=CC(c1ccncc1)S(C)=O + hydrogen atom, [H]; 466.4
- C-H: C=CC(c1[c]cncc1)S(C)=O + hydrogen atom, [H]; 469.8

OC(=CC1CO1)Cc1ccc(Cl)cc1

- C-H: OC([CH]c1ccc(Cl)cc1)=CC1CO1 + hydrogen atom, [H]; 338.4
- O-H: [O]C(=CC1CO1)Cc1ccc(Cl)cc1 + hydrogen atom, [H]; 357.3
- C-C: [CH2]C(O)=CC1CO1 + Clc1cc[c]cc1; 382.3
- C-C: O[C]=CC1CO1 + [CH2]c1ccc(Cl)cc1; 385.7
- C-H: OC(=C[C]1CO1)Cc1ccc(Cl)cc1 + hydrogen atom, [H]; 401.7
- C-Cl: OC(=CC1CO1)Cc1cc[c]cc1 + chlorine atom, [Cl]; 406.3
- C-H: OC(=CC1[CH]O1)Cc1ccc(Cl)cc1 + hydrogen atom, [H]; 438.7
- C-H: OC(=CC1CO1)Cc1[c]cc(Cl)cc1 + hydrogen atom, [H]; 472.8
- C-C: [CH]=C(O)Cc1ccc(Cl)cc1 + [CH]1CO1; 473.3
- C-H: OC(=[C]C1CO1)Cc1ccc(Cl)cc1 + hydrogen atom, [H]; 476.1
- C-O: hydroxyl radical, [OH] + Clc1ccc(C[C]=CC2CO2)cc1; 477.2
- C-H: OC(=CC1CO1)Cc1c[c]c(Cl)cc1 + hydrogen atom, [H]; 478.5

O=C1CC(=O)N(C2CO2)C(=O)N1

- C-H: O=C1[CH]C(=O)N(C2CO2)C(=O)N1 + hydrogen atom, [H]; 384.3
- C-H: O=C1CC(=O)N(C2[CH]O2)C(=O)N1 + hydrogen atom, [H]; 434.4
- C-H: O=C1CC(=O)N([C]2CO2)C(=O)N1 + hydrogen atom, [H]; 437.8
- C-N: O=C1CC(=O)NC(=O)[N]1 + [CH]1CO1; 454.7
- N-H: O=C1CC(=O)N(C2CO2)C(=O)[N]1 + hydrogen atom, [H]; 501.3

c1ccc2cc3scnc3cc2c1

- C-H: [c]1nc2cc3ccccc3cc2s1 + hydrogen atom, [H]; 459.9
- C-H: [c]1ccc2cc3ncsc3cc2c1 + hydrogen atom, [H]; 472.4
- C-H: [c]1ccc2cc3scnc3cc2c1 + hydrogen atom, [H]; 472.7
- C-H: [c]1cccc2cc3ncsc3cc12 + hydrogen atom, [H]; 473.5
- C-H: [c]1cccc2cc3scnc3cc12 + hydrogen atom, [H]; 474.0
- C-H: [c]1c2ccccc2cc2ncsc12 + hydrogen atom, [H]; 476.0
- C-H: [c]1c2ccccc2cc2scnc12 + hydrogen atom, [H]; 481.6

SC1CCCC(Cc2ccccc2)C1

- C-S: sulfanyl radical, [SH] + [CH]1CCCC(Cc2ccccc2)C1; 314.1
- C-C: SC1C[CH]CCC1 + benzyl radical, [CH2]c1ccccc1; 323.7
- S-H: [S]C1CCCC(Cc2ccccc2)C1 + hydrogen atom, [H]; 366.7
- C-H: SC1CCCC([CH]c2ccccc2)C1 + hydrogen atom, [H]; 384.0
- C-H: S[C]1CCCC(Cc2ccccc2)C1 + hydrogen atom, [H]; 389.5
- C-H: SC1CCC[C](Cc2ccccc2)C1 + hydrogen atom, [H]; 409.1
- C-H: SC1C[CH]CC(Cc2ccccc2)C1 + hydrogen atom, [H]; 413.9
- C-H: SC1[CH]C(Cc2ccccc2)CCC1 + hydrogen atom, [H]; 414.6
- C-H: SC1CC[CH]C(Cc2ccccc2)C1 + hydrogen atom, [H]; 416.2
- C-H: SC1[CH]CCC(Cc2ccccc2)C1 + hydrogen atom, [H]; 417.0
- C-C: [CH2]C1CCCC(S)C1 + phenyl radical, [c]1ccccc1; 432.7
- C-H: SC1CCCC(Cc2[c]cccc2)C1 + hydrogen atom, [H]; 470.2
- C-H: SC1CCCC(Cc2c[c]ccc2)C1 + hydrogen atom, [H]; 470.5
- C-H: SC1CCCC(Cc2cc[c]cc2)C1 + hydrogen atom, [H]; 472.4

CN(Cc1ccccc1)C(=O)CC(N)=O

- C-N: C[N]C(=O)CC(N)=O + benzyl radical, [CH2]c1ccccc1; 332.3
- C-C: CN([C]=O)Cc1ccccc1 + [CH2]C(N)=O; 352.2
- C-H: CN([CH]c1ccccc1)C(=O)CC(N)=O + hydrogen atom, [H]; 357.7
- C-C: [CH2]C(=O)N(C)Cc1ccccc1 + N[C]=O; 360.8
- C-N: methyl radical, [CH3] + NC(=O)CC(=O)[N]Cc1ccccc1; 379.7
- C-H: CN(Cc1ccccc1)C(=O)[CH]C(N)=O + hydrogen atom, [H]; 389.7
- C-H: [CH2]N(Cc1ccccc1)C(=O)CC(N)=O + hydrogen atom, [H]; 391.7
- C-N: C[N]Cc1ccccc1 + NC(=O)C[C]=O; 394.8
- C-C: [CH2]N(C)C(=O)CC(N)=O + phenyl radical, [c]1ccccc1; 400.8
- C-N: CN(Cc1ccccc1)C(=O)C[C]=O + amino radical, [NH2]; 431.0
- C-H: CN(Cc1c[c]ccc1)C(=O)CC(N)=O + hydrogen atom, [H]; 470.8
- C-H: CN(Cc1cc[c]cc1)C(=O)CC(N)=O + hydrogen atom, [H]; 472.3
- C-H: CN(Cc1[c]cccc1)C(=O)CC(N)=O + hydrogen atom, [H]; 472.4
- N-H: CN(Cc1ccccc1)C(=O)CC([NH])=O + hydrogen atom, [H]; 478.9